Computed vibrations of Cc1cccc(/C=C\CBr)c1, C10H11Br (gas phase, harmonic):

Harmonic vibrations (cm^-1): 30, 39, 51, 122, 130, 213, 241, 294, 367, 410, 456, 468, 525, 540, 625, 666, 715, 741, 773, 818, 906, 915, 935, 944, 993, 996, 1016, 1018, 1047, 1066, 1114, 1165, 1185, 1192, 1240, 1261, 1274, 1320, 1350, 1418, 1437, 1460, 1492, 1497, 1504, 1527, 1629, 1654, 1686, 3039, 3106, 3111, 3128, 3151, 3172, 3173, 3176, 3179, 3188, 3200
Zero-point energy: 4.903 eV
Entropy at 298.15 K (vibrations below 60 cm^-1 counted as 60): 444.7 J/(mol K)
Rotational constants (GHz): 1.419, 0.415, 0.331